**Bonds broken and formed, computed (gas phase, 298.15 K, bond dissociation enthalpies in kJ/mol, machine-learned potential, ±2 kJ/mol)**

O=CCCc1ccco1 + Cl → Clc1ccco1 + CCC=O; broken C-C in O=CCCc1ccco1 469, Cl-H in Cl 431; formed C-Cl in Clc1ccco1 423, C-H in CCC=O 425; ΔH 900 - 848 = 52 kJ/mol

Nc1cocc1N + C → Cc1cocc1N + N; broken C-N in Nc1cocc1N 452, C-H in C 438; formed C-C in Cc1cocc1N 464, N-H in N 449; ΔH 890 - 913 = -23 kJ/mol